Bond lengths and angles, calculated (gas phase, atoms numbered as in the SMILES, hydrogens last):

N#C[C@@](N)(CCl)c1ccccc1:

bond	length (Å)
N1#C2	1.157
C2-C3	1.484
C3-N4	1.454
C3-C5	1.533
C5-Cl6	1.781
C3-C7	1.526
C7:C8	1.393
C8:C9	1.391
C9:C10	1.389
C10:C11	1.391
C11:C12	1.389
C12:C7	1.395

angle	value (degrees)
N1-C2-C3	178.3
C2-C3-N4	112.0
C2-C3-C5	108.9
C2-C3-C7	110.0
N4-C3-C5	108.7
N4-C3-C7	110.4
C5-C3-C7	106.8
C3-C5-Cl6	112.2
C3-C7-C8	121.5
C3-C7-C12	118.8
C8-C7-C12	119.6
C7-C8-C9	120.1
C8-C9-C10	120.2
C9-C10-C11	119.7

N#C[C@@](N)(CF)C(=O)O:

bond	length (Å)
N1#C2	1.156
C2-C3	1.473
C3-N4	1.444
C3-C5	1.529
C5-F6	1.382
C3-C7	1.545
C7=O8	1.197
C7-O9	1.339

angle	value (degrees)
N1-C2-C3	179.3
C2-C3-N4	109.7
C2-C3-C5	107.5
C2-C3-C7	107.9
N4-C3-C5	109.0
N4-C3-C7	113.1
C5-C3-C7	109.5
C3-C5-F6	107.5
C3-C7-O8	123.6
C3-C7-O9	111.7
O8-C7-O9	124.8